Conformers, calculated (gas phase, atoms numbered as in the SMILES, hydrogens last, machine-learned potential, ±0.4 kJ/mol):

**O=S(=O)(c1ccc(/C=N/O)cc1)[C@@H]1C[C@H]2NCC[C@H]2CS1**

conformer,shape,relative energy (kJ/mol)
1,O1-S2-C4-C5 -158°; C6-C7-C8-N9 -178°; C8-N9-O10-H25 180°; O1-S2-C13-C14 -50°,0.00
2,O1-S2-C4-C5 -163°; C6-C7-C8-N9 -1°; C8-N9-O10-H25 -180°; O1-S2-C13-C14 64°,0.26
3,O1-S2-C4-C5 20°; C6-C7-C8-N9 180°; C8-N9-O10-H25 -179°; O1-S2-C13-C14 -51°,0.30
4,O1-S2-C4-C5 17°; C6-C7-C8-N9 178°; C8-N9-O10-H25 180°; O1-S2-C13-C14 68°,1.63
5,O1-S2-C4-C5 149°; C6-C7-C8-N9 -179°; C8-N9-O10-H25 -179°; O1-S2-C13-C14 -63°; S2 on C13 equatorial; N16 on C15 axial; C18 on C19 equatorial,2.21

**O=S(=O)(c1ccc(F)nn1)[C@@H]1N[C@@]1(O)C(F)F**

conformer,shape,relative energy (kJ/mol)
1,O1-S2-C4-C5 -111°; O1-S2-C11-N12 -175°; N12-C13-O14-H22 -53°; N12-C13-C15-F16 25°; hydrogen bond O14-H···O3 1.90 Å,0.00
2,O1-S2-C4-C5 19°; O1-S2-C11-N12 50°; N12-C13-O14-H22 -48°; N12-C13-C15-F16 43°; hydrogen bond O14-H···O1 1.91 Å,0.15
3,O1-S2-C4-C5 96°; O1-S2-C11-N12 -90°; N12-C13-O14-H22 -38°; N12-C13-C15-F16 43°; hydrogen bond O14-H···O3 1.98 Å,6.70
4,O1-S2-C4-C5 -79°; O1-S2-C11-N12 53°; N12-C13-O14-H22 -48°; N12-C13-C15-F16 29°; hydrogen bond O14-H···O1 1.92 Å,9.93

**O=S(=O)(c1ccc(F)nn1)[C@@H]1N[C@]1(O)C(F)F**

conformer,shape,relative energy (kJ/mol)
1,O1-S2-C4-C5 23°; O1-S2-C11-N12 48°; N12-C13-O14-H22 -103°; N12-C13-C15-F16 -150°,0.00
2,O1-S2-C4-C5 -15°; O1-S2-C11-N12 44°; N12-C13-O14-H22 -101°; N12-C13-C15-F16 -145°,2.45
3,O1-S2-C4-C5 112°; O1-S2-C11-N12 -102°; N12-C13-O14-H22 -84°; N12-C13-C15-F16 91°,7.15

**O=S(=O)(c1ccc(O)c(F)c1O)C1CCCCC1**

conformer,shape,relative energy (kJ/mol)
1,O1-S2-C4-C5 159°; C6-C7-O8-H21 -179°; C9-C11-O12-H22 -169°; O1-S2-C13-C14 53°; S2 on C13 equatorial; hydrogen bond O12-H···O1 1.77 Å,0.00
2,O1-S2-C4-C5 -164°; C6-C7-O8-H21 179°; C9-C11-O12-H22 172°; O1-S2-C13-C14 -55°; S2 on C13 equatorial; hydrogen bond O12-H···O1 1.76 Å,0.23
3,O1-S2-C4-C5 -22°; C6-C7-O8-H21 179°; C9-C11-O12-H22 166°; O1-S2-C13-C14 -70°; S2 on C13 equatorial; hydrogen bond O12-H···O3 1.80 Å,1.02
4,O1-S2-C4-C5 -162°; C6-C7-O8-H21 0°; C9-C11-O12-H22 171°; O1-S2-C13-C14 -54°; S2 on C13 equatorial; hydrogen bond O12-H···O1 1.77 Å,13.10
5,O1-S2-C4-C5 3°; C6-C7-O8-H21 180°; C9-C11-O12-H22 5°; O1-S2-C13-C14 -69°; S2 on C13 equatorial,23.80